## Reaction enthalpies from bond strengths (calculated, gas phase, 298.15 K, bond dissociation enthalpies in kcal/mol, machine-learned potential, ±0.5 kcal/mol)

O=CCC(=O)Br + [H][H] → CC(=O)Br + C=O: ΔH -6.3 kcal/mol
  broken: C-C in O=CCC(=O)Br 75.6, H-H in [H][H] 104.1
  formed: C-H in CC(=O)Br 97.9, C-H in C=O 88.1

O=CCC(=O)C(=O)O + N → NC(=O)C(=O)O + CC=O: ΔH -15.8 kcal/mol
  broken: C-C in O=CCC(=O)C(=O)O 78.4, N-H in N 107.2
  formed: C-N in NC(=O)C(=O)O 106.1, C-H in CC=O 95.3

O=CCC(=O)CO + Cl → O=CCC(=O)Cl + CO: ΔH 6.5 kcal/mol
  broken: C-C in O=CCC(=O)CO 82.7, Cl-H in Cl 103.0
  formed: C-Cl in O=CCC(=O)Cl 83.2, C-H in CO 96.0

O=CCC(=O)Oc1ccccc1 + S → O=C(S)CC(=O)Oc1ccccc1 + [H][H]: ΔH 2.2 kcal/mol
  broken: C-H in O=CCC(=O)Oc1ccccc1 89.7, S-H in S 90.9
  formed: C-S in O=C(S)CC(=O)Oc1ccccc1 74.3, H-H in [H][H] 104.1

O=CCC(=O)[N+](=O)[O-] + N → N[N+](=O)[O-] + O=CCC=O: ΔH 16.9 kcal/mol
  broken: N-C in O=CCC(=O)[N+](=O)[O-] 50.3, N-H in N 107.2
  formed: N-N in N[N+](=O)[O-] 51.5, C-H in O=CCC=O 89.1